Bond dissociation enthalpies of C#CCNS(=O)(=O)CC(N)=O, calculated (isolated molecules, 298.15 K, ±2 kJ/mol)

bond	radicals formed	bond dissociation enthalpy (kJ/mol)
C-S	C#CCN[S](=O)=O + [CH2]C(N)=O	298
N-S	C#CC[NH] + NC(=O)C[S](=O)=O	320
C-N	C#C[CH2] + [NH]S(=O)(=O)CC(N)=O	326
C-H	C#C[CH]NS(=O)(=O)CC(N)=O + [H]	355
C-C	C#CCNS([CH2])(=O)=O + N[C]=O	374
C-H	C#CCNS(=O)(=O)[CH]C(N)=O + [H]	410
C-N	C#CCNS(=O)(=O)C[C]=O + [NH2]	423
N-H	C#CC[N]S(=O)(=O)CC(N)=O + [H]	432
N-H	C#CCNS(=O)(=O)CC([NH])=O + [H]	477
C-C	[C]#C + [CH2]NS(=O)(=O)CC(N)=O	496
C-H	[C]#CCNS(=O)(=O)CC(N)=O + [H]	558